# Computed conformers (isolated molecules, atoms numbered as in the SMILES, hydrogens last, ±0.4 kJ/mol)

## N#CNC(=S)NCF

conformer  shape                                                    relative energy (kJ/mol)
1          C2-N3-C4-S5 180°; N3-C4-N6-C7 -175°; C4-N6-C7-F8 87°     0.0
2          C2-N3-C4-S5 -179°; N3-C4-N6-C7 -179°; C4-N6-C7-F8 -179°  9.4
3          C2-N3-C4-S5 -4°; N3-C4-N6-C7 -15°; C4-N6-C7-F8 74°       16.0
4          C2-N3-C4-S5 -148°; N3-C4-N6-C7 39°; C4-N6-C7-F8 71°      19.3
5          C2-N3-C4-S5 0°; N3-C4-N6-C7 179°; C4-N6-C7-F8 -179°      30.5

## N#CNC(=S)NOc1ccccc1

conformer  shape                                                                  relative energy (kJ/mol)
1          C2-N3-C4-S5 0°; N3-C4-N6-O7 23°; C4-N6-O7-C8 -119°; N6-O7-C8-C9 11°    0.0
2          C2-N3-C4-S5 -163°; N3-C4-N6-O7 33°; C4-N6-O7-C8 -132°; N6-O7-C8-C9 5°  7.4
3          C2-N3-C4-S5 180°; N3-C4-N6-O7 165°; C4-N6-O7-C8 101°; N6-O7-C8-C9 -1°  9.6

## N#CNC(=S)Nc1ccc(C(F)(F)F)cc1

conformer  shape                                                                       relative energy (kJ/mol)
1          C2-N3-C4-S5 -177°; N3-C4-N6-C7 -178°; C4-N6-C7-C8 152°; C9-C10-C11-F12 88°  0.0
2          C2-N3-C4-S5 -150°; N3-C4-N6-C7 26°; C4-N6-C7-C8 39°; C9-C10-C11-F12 -160°   12.4
3          C2-N3-C4-S5 1°; N3-C4-N6-C7 8°; C4-N6-C7-C8 -134°; C9-C10-C11-F12 -41°      14.7
4          C2-N3-C4-S5 -1°; N3-C4-N6-C7 -8°; C4-N6-C7-C8 133°; C9-C10-C11-F12 -23°     14.8
5          C2-N3-C4-S5 1°; N3-C4-N6-C7 -179°; C4-N6-C7-C8 47°; C9-C10-C11-F12 82°      22.8